Computed bonds broken and formed (gas phase, 298.15 K, bond dissociation enthalpies in kJ/mol, machine-learned potential, ±2 kJ/mol)

COC(=O)CNCSC + S -> CS + COC(=O)CNCS
Broken: C-S in COC(=O)CNCSC 313.4, S-H in S 380.5
Formed: C-S in CS 311.1, S-H in COC(=O)CNCS 363.0
ΔH = 693.9 - 674.1 = 19.8 kJ/mol

CSC(N)C(=O)OCC(N)=O + N -> NC(N)=O + COC(=O)C(N)SC
Broken: C-C in CSC(N)C(=O)OCC(N)=O 369.8, N-H in N 448.6
Formed: C-N in NC(N)=O 405.5, C-H in COC(=O)C(N)SC 417.2
ΔH = 818.4 - 822.7 = -4.3 kJ/mol

FC(F)(F)c1cccc2ccc(C3CC3)cc12 + F -> Fc1cccc2ccc(C3CC3)cc12 + FC(F)F
Broken: C-C in FC(F)(F)c1cccc2ccc(C3CC3)cc12 460.5, F-H in F 570.3
Formed: C-F in Fc1cccc2ccc(C3CC3)cc12 530.1, C-H in FC(F)F 446.1
ΔH = 1030.8 - 976.2 = 54.6 kJ/mol